**Reaction energies (calculated, isolated molecules, 298.15 K, from a machine-learned potential, ±0.8 kcal/mol)**

| reaction | type | reaction enthalpy (kcal/mol) |
| --- | --- | --- |
| CN(C)C1CCSC1 + ClCl = CN(C)C1CSC(Cl)C1 + Cl | chlorination of a saturated carbon | -30.0 |
| CN(C)C1CCSC1 + OO = CN(C)C1CCS(=O)C1 + O | oxidation of the sulfur atom with hydrogen peroxide | -51.2 |
| CN(C)C1CCc2n[nH]c(C(F)F)c21 + ClCl = CN(C)C1(Cl)CCc2n[nH]c(C(F)F)c21 + Cl | chlorination of a saturated carbon | -35.2 |
| CN(C)C1CCc2n[nH]c(C(F)F)c21 + C = Cc1[nH]nc2c1C(N(C)C)CC2 + FCF | exchange of groups with methane | 4.0 |
| CN(C)C1CCc2nc3c(nc21)CC3 + ClCl = CN(C)C1CCc2nc3c(nc21)C(Cl)C3 + Cl | chlorination of a saturated carbon | -28.3 |
| CN(C)C1CCc2nc3c(nc21)CC3 + ClCl = CN(C)C1CC(Cl)c2nc3c(nc21)CC3 + Cl | chlorination of a saturated carbon | -29.3 |